# Bonds broken and formed (calculated, isolated molecules, 298.15 K, bond dissociation enthalpies in kcal/mol, machine-learned potential, ±0.5 kcal/mol)

C=CCC=NCBr + Br → BrCC=NCBr + C=C
Broken: C-C in C=CCC=NCBr 88.6, Br-H in Br 87.2
Formed: C-Br in BrCC=NCBr 57.8, C-H in C=C 110.5
ΔH = 175.8 - 168.3 = 7.5 kcal/mol

ONCc1cnc[nH]1 + S → ONCS + c1c[nH]cn1
Broken: C-C in ONCc1cnc[nH]1 108.3, S-H in S 90.9
Formed: C-S in ONCS 71.6, C-H in c1c[nH]cn1 120.4
ΔH = 199.2 - 192.0 = 7.2 kcal/mol